Conformers, computed (gas phase, atoms numbered as in the SMILES, hydrogens last, machine-learned potential, ±0.1 kcal/mol):

CC(C)/C(=C\C#N)C1CC1:

conformer	shape	energy above the lowest (kcal/mol)
1	C1-C2-C4-C5 -129°; C2-C4-C8-C9 -101°	0.00
2	C1-C2-C4-C5 -63°; C2-C4-C8-C9 -159°	1.58

CC(C)/C(=C/C(F)(F)F)C1CC1:

conformer	shape	energy above the lowest (kcal/mol)
1	C1-C2-C4-C5 36°; C4-C5-C6-F7 57°; C2-C4-C10-C11 53°	0.00
2	C1-C2-C4-C5 -9°; C4-C5-C6-F7 -87°; C2-C4-C10-C11 -55°	0.98
3	C1-C2-C4-C5 122°; C4-C5-C6-F7 -86°; C2-C4-C10-C11 -73°	2.11

CC(C)/C(=C\C(F)(F)F)C1CC1:

conformer	shape	energy above the lowest (kcal/mol)
1	C1-C2-C4-C5 -126°; C4-C5-C6-F7 -59°; C2-C4-C10-C11 -169°	0.00
2	C1-C2-C4-C5 -84°; C4-C5-C6-F7 -77°; C2-C4-C10-C11 88°	3.41

CC(C)/C(=C\CC#N)C1CC1:

conformer	shape	energy above the lowest (kcal/mol)
1	C1-C2-C4-C5 124°; C4-C5-C6-C7 -72°; C2-C4-C9-C10 165°	0.00
2	C1-C2-C4-C5 -141°; C4-C5-C6-C7 -122°; C2-C4-C9-C10 154°	0.17
3	C1-C2-C4-C5 -103°; C4-C5-C6-C7 117°; C2-C4-C9-C10 166°	0.30
4	C1-C2-C4-C5 123°; C4-C5-C6-C7 70°; C2-C4-C9-C10 138°	0.59
5	C1-C2-C4-C5 67°; C4-C5-C6-C7 112°; C2-C4-C9-C10 -83°	2.02

CC(C)/C(=C/CN)C1CC1:

conformer	shape	energy above the lowest (kcal/mol)
1	C1-C2-C4-C5 117°; C4-C5-C6-N7 -122°; C5-C6-N7-H21 -178°; C2-C4-C8-C9 -128°	0.00
2	C1-C2-C4-C5 117°; C4-C5-C6-N7 -117°; C5-C6-N7-H21 -62°; C2-C4-C8-C9 -56°	0.05
3	C1-C2-C4-C5 -113°; C4-C5-C6-N7 -116°; C5-C6-N7-H21 64°; C2-C4-C8-C9 -70°	1.06
4	C1-C2-C4-C5 -114°; C4-C5-C6-N7 132°; C5-C6-N7-H21 59°; C2-C4-C8-C9 -143°	1.14
5	C1-C2-C4-C5 58°; C4-C5-C6-N7 -132°; C5-C6-N7-H21 65°; C2-C4-C8-C9 134°	1.91

CC(C)/C(=C/c1ccc(C(F)(F)F)cc1)C1CC1:

conformer	shape	energy above the lowest (kcal/mol)
1	C1-C2-C4-C5 -118°; C4-C5-C6-C7 -38°; C8-C9-C10-F11 -144°; C2-C4-C16-C17 61°	0.00
2	C1-C2-C4-C5 118°; C4-C5-C6-C7 -143°; C8-C9-C10-F11 -25°; C2-C4-C16-C17 -144°	0.80
3	C1-C2-C4-C5 117°; C4-C5-C6-C7 41°; C8-C9-C10-F11 -114°; C2-C4-C16-C17 -145°	0.84
4	C1-C2-C4-C5 -62°; C4-C5-C6-C7 37°; C8-C9-C10-F11 14°; C2-C4-C16-C17 -136°	1.42